# Calculated conformers of CC(=O)O[C@@H]1C[C@H]1[S@](C)=O (isolated molecules, atoms numbered as in the SMILES, hydrogens last, ±0.4 kJ/mol)

conformer: shape | ΔE (kJ/mol)
- 1: C1-C2-O4-C5 179°; C2-O4-C5-C6 156°; C6-C7-S8-C9 146° | 0.0
- 2: C1-C2-O4-C5 180°; C2-O4-C5-C6 -92°; C6-C7-S8-C9 147° | 8.2
- 3: C1-C2-O4-C5 -180°; C2-O4-C5-C6 -93°; C6-C7-S8-C9 -90° | 12.9
- 4: C1-C2-O4-C5 -179°; C2-O4-C5-C6 40°; C6-C7-S8-C9 151° | 14.5